**Calculated bond dissociation enthalpy by substituent (gas phase, 298.15 K, from a machine-learned potential, ±0.02 eV)**

| substituent | molecule | product | bond dissociation enthalpy (eV) |
| --- | --- | --- | --- |
| vinyl | C=CCN(C)C(=O)CO | C=C[CH]N(C)C(=O)CO + [H] | 3.609 |
| dimethylamino | CN(C)CN(C)C(=O)CO | CN(C)[CH]N(C)C(=O)CO + [H] | 3.955 |
| amino | CN(CN)C(=O)CO | CN([CH]N)C(=O)CO + [H] | 3.998 |
| methylthio | CSCN(C)C(=O)CO | CS[CH]N(C)C(=O)CO + [H] | 4.004 |
| hydroxymethyl | CN(CCO)C(=O)CO | CN([CH]CO)C(=O)CO + [H] | 4.087 |
| nitro | CN(C[N+](=O)[O-])C(=O)CO | CN([CH][N+](=O)[O-])C(=O)CO + [H] | 4.114 |
| isopropyl | CC(C)CN(C)C(=O)CO | CC(C)[CH]N(C)C(=O)CO + [H] | 4.148 |
| bromo | CN(CBr)C(=O)CO | CN([CH]Br)C(=O)CO + [H] | 4.193 |

| substituent | molecule | product | bond dissociation enthalpy (eV) |
| --- | --- | --- | --- |
| methyl | CC(Cl)CCO | CC(Cl)[CH]CO + [H] | 4.290 |
| 2-hydroxyethyl | OCCC(Cl)CCO | OC[CH]C(Cl)CCO + [H] | 4.308 |
| 2-oxopropyl | CC(=O)CC(Cl)CCO | CC(=O)CC(Cl)[CH]CO + [H] | 4.317 |
| dimethylphosphino | CP(C)C(Cl)CCO | CP(C)C(Cl)[CH]CO + [H] | 4.318 |
| 4-(trifluoromethyl)phenyl | OCCC(Cl)c1ccc(C(F)(F)F)cc1 | OC[CH]C(Cl)c1ccc(C(F)(F)F)cc1 + [H] | 4.337 |
| carbamoyl | NC(=O)C(Cl)CCO | NC(=O)C(Cl)[CH]CO + [H] | 4.345 |

| substituent | molecule | product | bond dissociation enthalpy (eV) |
| --- | --- | --- | --- |
| cyclopropyl | FC(F)(F)c1ccc(C2CC2)s1 | FC(F)(F)c1[c]cc(C2CC2)s1 + [H] | 5.060 |
| methyl | Cc1ccc(C(F)(F)F)s1 | Cc1c[c]c(C(F)(F)F)s1 + [H] | 5.064 |
| 4-methylphenyl | Cc1ccc(-c2ccc(C(F)(F)F)s2)cc1 | Cc1ccc(-c2c[c]c(C(F)(F)F)s2)cc1 + [H] | 5.064 |
| acetamido | CC(=O)Nc1ccc(C(F)(F)F)s1 | CC(=O)Nc1c[c]c(C(F)(F)F)s1 + [H] | 5.066 |
| phenyl | FC(F)(F)c1ccc(-c2ccccc2)s1 | FC(F)(F)c1[c]cc(-c2ccccc2)s1 + [H] | 5.067 |
| bromo | FC(F)(F)c1ccc(Br)s1 | FC(F)(F)c1[c]cc(Br)s1 + [H] | 5.069 |
| acetyl | CC(=O)c1ccc(C(F)(F)F)s1 | CC(=O)c1c[c]c(C(F)(F)F)s1 + [H] | 5.073 |
| carboxy | O=C(O)c1ccc(C(F)(F)F)s1 | O=C(O)c1c[c]c(C(F)(F)F)s1 + [H] | 5.089 |